**Computed isomers of C13H23BrN4O (gas phase, 298.15 K, machine-learned potential, ±1.2 kJ/mol)**

isomer	enthalpy above the lowest of these (kJ/mol)
C[C@H](CBr)c1cc(N)c(CN)c([C@@H](CCO)NN)c1	0.0
C[C@H](CBr)c1cc(N)c(CN)c([C@H](CCO)NN)c1	1.1